Conformers (computed, gas phase, atoms numbered as in the SMILES, hydrogens last, from a machine-learned potential, ±0.1 kcal/mol):

Cc1ccc(C[C@](N)(O)C=O)cc1:

conformer: shape | ΔE (kcal/mol)
- 1: C4-C5-C6-C7 -99°; C5-C6-C7-N8 59°; C6-C7-N8-H21 -52°; C6-C7-O9-H23 -115°; C6-C7-C10-O11 115°; hydrogen bond O9-H···O11 2.02 Å | 0.00
- 2: C4-C5-C6-C7 -101°; C5-C6-C7-N8 57°; C6-C7-N8-H21 -52°; C6-C7-O9-H23 -116°; C6-C7-C10-O11 117°; hydrogen bond O9-H···O11 2.02 Å | 0.02
- 3: C4-C5-C6-C7 101°; C5-C6-C7-N8 -170°; C6-C7-N8-H21 -50°; C6-C7-O9-H23 -120°; C6-C7-C10-O11 123°; hydrogen bond O9-H···O11 2.02 Å | 0.52
- 4: C4-C5-C6-C7 -100°; C5-C6-C7-N8 51°; C6-C7-N8-H21 97°; C6-C7-O9-H23 150°; C6-C7-C10-O11 -106° | 1.26
- 5: C4-C5-C6-C7 -79°; C5-C6-C7-N8 -175°; C6-C7-N8-H21 -26°; C6-C7-O9-H23 152°; C6-C7-C10-O11 -99° | 2.48

Cc1ccc(C[C@](N)(O)CO)cc1:

- 1: C4-C5-C6-C7 -78°; C5-C6-C7-N8 -174°; C6-C7-N8-H21 -51°; C6-C7-O9-H23 -95°; C6-C7-C10-O11 82°; hydrogen bond O9-H···O11 2.06 Å | 0.00
- 2: C4-C5-C6-C7 -87°; C5-C6-C7-N8 -62°; C6-C7-N8-H21 171°; C6-C7-O9-H23 71°; C6-C7-C10-O11 59° | 0.36
- 3: C4-C5-C6-C7 107°; C5-C6-C7-N8 -173°; C6-C7-N8-H21 46°; C6-C7-O9-H23 -161°; C6-C7-C10-O11 176°; hydrogen bond O9-H···O11 2.22 Å; hydrogen bond O11-H···N8 2.24 Å | 0.92
- 4: C4-C5-C6-C7 -86°; C5-C6-C7-N8 -62°; C6-C7-N8-H21 73°; C6-C7-O9-H23 161°; C6-C7-C10-O11 58° | 1.12
- 5: C4-C5-C6-C7 80°; C5-C6-C7-N8 52°; C6-C7-N8-H21 -49°; C6-C7-O9-H23 -62°; C6-C7-C10-O11 -63°; hydrogen bond O11-H···N8 2.28 Å | 1.42

Cc1ccc(C[C@](N)(O)[SiH3])cc1:

- 1: C4-C5-C6-C7 -86°; C5-C6-C7-N8 179°; C6-C7-N8-H20 -57°; C6-C7-O9-H22 -56° | 0.00
- 2: C4-C5-C6-C7 -90°; C5-C6-C7-N8 -65°; C6-C7-N8-H20 174°; C6-C7-O9-H22 73° | 1.39
- 3: C4-C5-C6-C7 -76°; C5-C6-C7-N8 -169°; C6-C7-N8-H20 -58°; C6-C7-O9-H22 -179° | 1.57
- 4: C4-C5-C6-C7 -93°; C5-C6-C7-N8 -66°; C6-C7-N8-H20 -49°; C6-C7-O9-H22 167° | 1.67
- 5: C4-C5-C6-C7 83°; C5-C6-C7-N8 54°; C6-C7-N8-H20 -56°; C6-C7-O9-H22 -65° | 1.72

N#C[C@](N)(O)CBr:

- 1: C2-C3-N4-H8 -172°; C2-C3-O5-H10 -69°; C2-C3-C6-Br7 67° | 0.00
- 2: C2-C3-N4-H8 -66°; C2-C3-O5-H10 -168°; C2-C3-C6-Br7 177° | 0.16
- 3: C2-C3-N4-H8 -45°; C2-C3-O5-H10 156°; C2-C3-C6-Br7 -63° | 0.33
- 4: C2-C3-N4-H8 169°; C2-C3-O5-H10 74°; C2-C3-C6-Br7 -63° | 0.88
- 5: C2-C3-N4-H8 66°; C2-C3-O5-H10 179°; C2-C3-C6-Br7 175° | 1.23

12
N#C[C@](N)(O)CBr conformer 1, 0.00 kcal/mol
N 2.3582 1.0500 0.8766
C 1.3717 0.6722 0.4082
C 0.0911 0.2049 -0.1861
N 0.3799 -0.3648 -1.4689
O -0.7984 1.2902 -0.3197
C -0.5033 -0.9090 0.6735
Br -1.0513 -0.2560 2.4104
H -0.4939 -0.5646 -1.9397
H 0.8929 0.2959 -2.0375
H -1.0759 1.5719 0.5608
H 0.2228 -1.6965 0.8360
H -1.3938 -1.2943 0.1864

12
N#C[C@](N)(O)CBr conformer 2, 0.16 kcal/mol
N 0.6059 2.0589 -1.8944
C 0.4502 1.2920 -1.0448
C 0.2101 0.2781 0.0100
N -0.7505 0.8144 0.9310
O 1.4868 -0.0004 0.5471
C -0.3730 -0.9481 -0.6947
Br -0.6320 -2.3899 0.5798
H -0.3610 1.6111 1.4164
H -1.0083 0.1118 1.6124
H 1.3961 -0.7841 1.1015
H -1.3428 -0.7246 -1.1227
H 0.3184 -1.3191 -1.4417

12
N#C[C@](N)(O)CBr conformer 3, 0.33 kcal/mol
N 2.1634 -0.0550 -1.6827
C 1.3245 -0.1521 -0.8935
C 0.2479 -0.2135 0.1320
N 0.2725 0.8922 1.0528
O 0.4668 -1.4091 0.8418
C -1.1165 -0.3048 -0.5448
Br -1.5296 1.2588 -1.6083
H 1.2167 1.0655 1.3721
H -0.0740 1.7355 0.6123
H 0.0511 -1.2744 1.7003
H -1.8794 -0.3801 0.2236
H -1.1434 -1.1632 -1.2056

12
N#C[C@](N)(O)CBr conformer 4, 0.88 kcal/mol
N -2.2469 -0.7614 1.3567
C -1.3354 -0.3168 0.8030
C -0.1783 0.2806 0.0812
N 0.8739 0.4888 1.0448
O -0.5353 1.5143 -0.4843
C 0.1750 -0.5796 -1.1329
Br 0.7466 -2.3470 -0.6111
H 1.7314 0.7264 0.5608
H 1.0404 -0.3467 1.5906
H -0.5874 2.1448 0.2418
H -0.6819 -0.6929 -1.7879
H 0.9979 -0.1104 -1.6627

N#C[C@](N)(O)CC(F)(F)F:

- 1: C2-C3-N4-H11 72°; C2-C3-O5-H13 170°; C2-C3-C6-C7 -172°; C3-C6-C7-F8 -46° | 0.00
- 2: C2-C3-N4-H11 -57°; C2-C3-O5-H13 -67°; C2-C3-C6-C7 57°; C3-C6-C7-F8 -70° | 0.00
- 3: C2-C3-N4-H11 75°; C2-C3-O5-H13 157°; C2-C3-C6-C7 -58°; C3-C6-C7-F8 -56° | 0.23
- 4: C2-C3-N4-H11 52°; C2-C3-O5-H13 -62°; C2-C3-C6-C7 53°; C3-C6-C7-F8 167° | 1.45
- 5: C2-C3-N4-H11 166°; C2-C3-O5-H13 71°; C2-C3-C6-C7 69°; C3-C6-C7-F8 -50° | 1.74

15
N#C[C@](N)(O)CC(F)(F)F conformer 1, 0.00 kcal/mol
N -0.3348 -0.2774 -3.2155
C 0.0220 -0.2395 -2.1167
C 0.4266 -0.0969 -0.6890
N 0.9364 1.2142 -0.3792
O 1.4456 -1.0414 -0.5071
C -0.8199 -0.4154 0.1517
C -0.6802 -0.1524 1.6321
F 0.4675 -0.6257 2.1363
F -1.6761 -0.7463 2.2962
F -0.7374 1.1496 1.9244
H 0.2088 1.9153 -0.3575
H 1.6352 1.4875 -1.0569
H 1.8259 -0.8648 0.3597
H -1.0455 -1.4705 0.0180
H -1.6741 0.1636 -0.1965

15
N#C[C@](N)(O)CC(F)(F)F conformer 2, 0.00 kcal/mol
N -0.4131 1.8099 2.1403
C -0.1501 0.8876 1.4962
C 0.2344 -0.2968 0.6831
N -0.1579 -1.4630 1.4187
O 1.6371 -0.3026 0.4984
C -0.5154 -0.3308 -0.6547
C -0.3549 0.8708 -1.5527
F -0.9629 1.9513 -1.0703
F -0.8730 0.6171 -2.7556
F 0.9376 1.2015 -1.7440
H 0.2776 -1.4523 2.3319
H 0.1763 -2.2844 0.9302
H 1.8968 0.4418 -0.0535
H -1.5790 -0.4511 -0.4646
H -0.1533 -1.1989 -1.2034

15
N#C[C@](N)(O)CC(F)(F)F conformer 3, 0.23 kcal/mol
N 0.7043 1.5733 2.2863
C 0.1788 0.8249 1.5798
C -0.5421 -0.0793 0.6428
N -1.5606 0.5977 -0.1207
O -1.1684 -1.0303 1.4718
C 0.4326 -0.8148 -0.2857
C 1.3389 0.0150 -1.1616
F 0.6538 0.8705 -1.9423
F 2.0353 -0.7809 -1.9763
F 2.2095 0.7374 -0.4616
H -1.1682 1.1653 -0.8584
H -2.1120 1.1915 0.4851
H -1.9040 -1.3743 0.9537
H -0.1653 -1.4465 -0.9406
H 1.0675 -1.4494 0.3278

15
N#C[C@](N)(O)CC(F)(F)F conformer 4, 1.45 kcal/mol
N -1.0691 -1.5316 2.0272
C -0.9106 -0.7930 1.1513
C -0.7462 0.2065 0.0502
N -1.3947 1.4566 0.3661
O -1.4062 -0.2554 -1.0963
C 0.7313 0.5174 -0.2094
C 1.6268 -0.6699 -0.4621
F 2.8003 -0.2719 -0.9551
F 1.0914 -1.5244 -1.3565
F 1.8719 -1.3701 0.6438
H -1.1032 1.7922 1.2747
H -2.3952 1.3033 0.3962
H -1.0026 -1.0802 -1.3808
H 1.1518 1.0598 0.6361
H 0.7545 1.1607 -1.0854

N#C[C@](N)(O)C[C@@H]1CO1:

- 1: C2-C3-N4-H10 -60°; C2-C3-O5-H12 -83°; C2-C3-C6-C7 56°; C3-C6-C7-C8 130°; hydrogen bond O5-H···O9 1.95 Å | 0.00
- 2: C2-C3-N4-H10 172°; C2-C3-O5-H12 59°; C2-C3-C6-C7 171°; C3-C6-C7-C8 139°; hydrogen bond N4-H···O9 2.18 Å | 1.57
- 3: C2-C3-N4-H10 47°; C2-C3-O5-H12 -84°; C2-C3-C6-C7 54°; C3-C6-C7-C8 128°; hydrogen bond O5-H···O9 1.96 Å | 1.57
- 4: C2-C3-N4-H10 44°; C2-C3-O5-H12 74°; C2-C3-C6-C7 62°; C3-C6-C7-C8 -92° | 2.57

17
N#C[C@](N)(O)C[C@@H]1CO1 conformer 1, 0.00 kcal/mol
N -2.0149 1.3454 1.8619
C -1.0114 0.8444 1.5822
C 0.2612 0.1989 1.1514
N 0.7702 -0.5410 2.2698
O 1.1797 1.1946 0.7521
C -0.0320 -0.7616 -0.0060
C -0.7270 -0.0887 -1.1545
C -0.2434 -0.2246 -2.5252
O 0.0120 0.9760 -1.7872
H 0.9440 0.0882 3.0433
H 1.6608 -0.9446 2.0065
H 0.9921 1.4345 -0.1661
H -0.6481 -1.5786 0.3669
H 0.9294 -1.1655 -0.3281
H -1.7709 0.1582 -1.0022
H -0.9325 -0.1022 -3.3494
H 0.6308 -0.8335 -2.7155

17
N#C[C@](N)(O)C[C@@H]1CO1 conformer 2, 1.57 kcal/mol
N -1.7498 -2.4336 -2.0412
C -1.0266 -1.6858 -1.5368
C -0.0648 -0.7542 -0.8910
N 0.0920 0.3713 -1.7610
O 1.1232 -1.4794 -0.5887
C -0.6174 -0.2986 0.4611
C 0.4050 0.4726 1.2446
C 0.0304 1.6638 2.0020
O 0.7194 1.7857 0.7544
H 0.6387 1.0964 -1.3165
H 0.4940 0.1161 -2.6515
H 1.4757 -1.8454 -1.4039
H -0.9065 -1.1812 1.0307
H -1.5004 0.3112 0.2810
H 1.2755 -0.0849 1.5642
H 0.6114 1.9497 2.8681
H -0.9998 1.9963 1.9845

17
N#C[C@](N)(O)C[C@@H]1CO1 conformer 3, 1.57 kcal/mol
N 2.3435 1.2395 1.4092
C 1.2700 0.8216 1.3002
C -0.1389 0.3379 1.1146
N -1.0765 1.1115 1.8941
O -0.2416 -0.9751 1.5828
C -0.5009 0.4415 -0.3683
C 0.4824 -0.2766 -1.2473
C 0.0396 -1.2465 -2.2449
O 0.5898 -1.6941 -1.0005
H -0.9008 2.1020 1.7849
H -0.9515 0.8807 2.8723
H 0.0427 -1.5682 0.8751
H -0.5480 1.4934 -0.6546
H -1.4979 0.0126 -0.4616
H 1.4458 0.1990 -1.3877
H 0.6628 -1.4506 -3.1044
H -1.0205 -1.4286 -2.3639

17
N#C[C@](N)(O)C[C@@H]1CO1 conformer 4, 2.57 kcal/mol
N -1.6874 -0.0152 2.0791
C -1.0184 0.4639 1.2674
C -0.1344 1.0614 0.2256
N 0.5392 2.1853 0.8419
O -0.9000 1.5277 -0.8555
C 0.7883 -0.0188 -0.3366
C 0.0486 -1.1387 -1.0108
C -0.3343 -2.3359 -0.2660
O 0.7866 -2.3517 -1.1569
H 0.8737 1.9589 1.7687
H 1.3282 2.4638 0.2722
H -1.3290 2.3372 -0.5600
H 1.3972 -0.4268 0.4703
H 1.4487 0.4751 -1.0521
H -0.5368 -0.8653 -1.8795
H -1.1861 -2.9165 -0.5927
H -0.0842 -2.4044 0.7849